**Table of single atoms of H and N, H18N4, calculated**

Start (Å):
H (-1.85, -1.29, 0.06); H (-0.99, -1.33, -0.06); H (-0.04, -1.31, -0.06); H (0.74, -1.21, -0.09); H (1.64, -1.22, -0.09); H (1.90, -0.50, -0.03); H (1.93, 0.28, 0.01); H (1.94, 1.25, 0.04); H (0.99, 1.14, 0.04); H (-0.01, 1.25, -0.01); H (-0.83, 1.22, 0.00); H (-1.67, 1.30, 0.02); H (-1.75, 0.42, 0.05); H (-1.89, -0.42, 0.04); N (-1.85, -1.28, -0.93); N (-1.86, -1.17, -1.91); H (-1.89, 1.35, -0.96); H (-1.81, 1.26, -1.77); N (1.82, -1.33, -0.98); N (1.86, -1.22, -1.78); H (1.89, 1.22, -0.93); H (1.80, 1.30, -1.88)

Relaxed: 9 H2 and 2 N2
Energy released: 1116 kcal/mol, ±2%